# Conformers (computed, gas phase, atoms numbered as in the SMILES, hydrogens last, ±0.1 kcal/mol)

## O/N=C/c1cc2ccc(Cl)cc2cc1C(F)(F)F

conformer,shape,energy above the lowest (kcal/mol)
1,H19-O1-N2-C3 178°; N2-C3-C4-C5 -17°; C13-C14-C15-F16 -118°,0.00
2,H19-O1-N2-C3 -180°; N2-C3-C4-C5 -1°; C13-C14-C15-F16 -120°,0.02
3,H19-O1-N2-C3 -180°; N2-C3-C4-C5 179°; C13-C14-C15-F16 -119°,3.17

## N[C@](O)(Cc1ccc(C(F)(F)F)cc1)C1CCC1

conformer,shape,energy above the lowest (kcal/mol)
1,H19-N1-C2-O3 56°; N1-C2-O3-H21 65°; N1-C2-C4-C5 55°; C2-C4-C5-C6 79°; C7-C8-C9-F10 142°,0.00
2,H19-N1-C2-O3 -173°; N1-C2-O3-H21 43°; N1-C2-C4-C5 -59°; C2-C4-C5-C6 -90°; C7-C8-C9-F10 31°,0.02
3,H19-N1-C2-O3 49°; N1-C2-O3-H21 -177°; N1-C2-C4-C5 -72°; C2-C4-C5-C6 -109°; C7-C8-C9-F10 141°,0.47
4,H19-N1-C2-O3 49°; N1-C2-O3-H21 -177°; N1-C2-C4-C5 -71°; C2-C4-C5-C6 71°; C7-C8-C9-F10 -105°,0.51
5,H19-N1-C2-O3 -165°; N1-C2-O3-H21 40°; N1-C2-C4-C5 -178°; C2-C4-C5-C6 109°; C7-C8-C9-F10 -90°,0.67

## CC(=O)OC(=O)/C=C/[C@H](O)C=O

conformer,shape,energy above the lowest (kcal/mol)
1,C1-C2-O4-C5 -41°; C2-O4-C5-O6 -11°; O4-C5-C7-C8 179°; C7-C8-C9-O10 4°; C8-C9-O10-H19 -125°; hydrogen bond O10-H···O12 2.04 Å,0.00
2,C1-C2-O4-C5 -33°; C2-O4-C5-O6 -12°; O4-C5-C7-C8 0°; C7-C8-C9-O10 5°; C8-C9-O10-H19 -126°; hydrogen bond O10-H···O12 2.04 Å,0.06
3,C1-C2-O4-C5 -173°; C2-O4-C5-O6 -131°; O4-C5-C7-C8 179°; C7-C8-C9-O10 6°; C8-C9-O10-H19 -125°; hydrogen bond O10-H···O12 2.03 Å,0.23
4,C1-C2-O4-C5 41°; C2-O4-C5-O6 12°; O4-C5-C7-C8 4°; C7-C8-C9-O10 -135°; C8-C9-O10-H19 -123°; hydrogen bond O10-H···O12 2.03 Å,0.98
5,C1-C2-O4-C5 178°; C2-O4-C5-O6 -1°; O4-C5-C7-C8 -179°; C7-C8-C9-O10 3°; C8-C9-O10-H19 -126°; hydrogen bond O10-H···O12 2.04 Å,1.16

## CC(=O)OC(=O)/C=C\[C@H](O)C=O

conformer,shape,energy above the lowest (kcal/mol)
1,C1-C2-O4-C5 151°; C2-O4-C5-O6 -29°; O4-C5-C7-C8 167°; C7-C8-C9-O10 -159°; C8-C9-O10-H19 -124°; hydrogen bond O10-H···O12 2.01 Å,0.00
2,C1-C2-O4-C5 45°; C2-O4-C5-O6 8°; O4-C5-C7-C8 171°; C7-C8-C9-O10 -159°; C8-C9-O10-H19 -123°; hydrogen bond O10-H···O12 2.02 Å,0.36
3,C1-C2-O4-C5 -175°; C2-O4-C5-O6 -126°; O4-C5-C7-C8 164°; C7-C8-C9-O10 -160°; C8-C9-O10-H19 -123°; hydrogen bond O10-H···O12 2.01 Å,0.58
4,C1-C2-O4-C5 174°; C2-O4-C5-O6 136°; O4-C5-C7-C8 171°; C7-C8-C9-O10 -157°; C8-C9-O10-H19 -122°; hydrogen bond O10-H···O12 2.01 Å,0.61

## Cc1ccc([C@H]2O[C@H]2CO)cc1

conformer,shape,energy above the lowest (kcal/mol)
1,C4-C5-C6-O7 -179°; O7-C8-C9-O10 -69°; C8-C9-O10-H22 57°,0.00
2,C4-C5-C6-O7 -179°; O7-C8-C9-O10 -70°; C8-C9-O10-H22 57°,0.00
3,C4-C5-C6-O7 -178°; O7-C8-C9-O10 -71°; C8-C9-O10-H22 59°,0.01
4,C4-C5-C6-O7 6°; O7-C8-C9-O10 153°; C8-C9-O10-H22 -70°,0.19

## Cc1ccc([C@H]2O[C@@H]2CO)cc1

conformer,shape,energy above the lowest (kcal/mol)
1,C4-C5-C6-O7 159°; O7-C8-C9-O10 -39°; C8-C9-O10-H22 48°,0.00
2,C4-C5-C6-O7 -22°; O7-C8-C9-O10 72°; C8-C9-O10-H22 -59°,0.89
3,C4-C5-C6-O7 158°; O7-C8-C9-O10 -166°; C8-C9-O10-H22 62°,2.29
4,C4-C5-C6-O7 162°; O7-C8-C9-O10 -164°; C8-C9-O10-H22 -168°,2.82
5,C4-C5-C6-O7 -21°; O7-C8-C9-O10 86°; C8-C9-O10-H22 -179°,3.02